Geometry, calculated (isolated molecules, Å, at the energy minimum)

22
C8H12O2
O -0.7196 2.1471 0.4383
C -1.3171 1.0440 -0.1519
C 1.4523 -1.7239 -0.4605
H -1.1277 -0.7894 -1.1996
H 2.4227 -1.5036 -0.9001
H 1.2447 0.2643 0.4007
H 0.0744 -0.9509 2.2174
C 0.5982 -0.5417 0.0494
C 0.1712 -1.4228 1.2428
H 0.1419 3.9323 0.0527
C -0.4792 0.0209 -0.8571
C -2.6173 0.8934 0.0318
O -3.7612 0.7359 0.2036
H 2.2676 -1.9696 1.5548
H -1.2083 3.5260 -1.0356
H 0.8791 -2.3433 -1.1521
H 1.3051 -3.3798 1.0802
H -0.7519 -1.9580 1.0129
C -0.3357 3.1357 -0.5099
H 0.3730 2.7327 -1.2352
C 1.4115 -2.3034 0.9709
H -0.0236 0.4544 -1.7536

Structure: COC(=C=O)CC1CCC1

23
C9H12O2
H -1.2568 1.2211 2.5982
H 0.2700 -1.3953 3.1443
H 1.0974 0.1451 -1.3174
C -0.0341 -0.9398 -3.5375
H 0.6455 1.5622 0.8827
C -0.2721 -0.5278 3.4916
H -0.2726 -1.8811 -4.0200
C 0.2543 0.2069 -4.4100
C -0.5947 -0.7454 -2.1878
O 1.3039 -0.4992 -3.7507
H 0.0662 1.2017 -4.0273
O -1.7186 -0.3207 0.3601
H 1.2340 -0.0281 1.2842
C 0.5215 0.7125 3.8072
H 1.5927 0.6706 3.6723
C 0.0745 -0.1816 -1.1796
H -1.1370 -0.7464 4.0979
H 0.2200 0.0814 -5.4844
C -0.3362 0.6563 2.5757
H 0.1928 1.3293 4.6290
H -1.6103 -1.0841 -2.0149
C 0.3219 0.5753 1.2319
C -0.5623 -0.0126 0.1545

Structure: O=C(/C=C/[C@H]1CO1)CC1CC1

38
C13H21F3O
F 1.8210 3.5805 -1.2296
H -1.6826 2.5260 2.1679
H 0.3201 -4.6623 -0.5304
C 0.1777 0.4778 -1.0982
C -1.4478 0.7782 0.9350
C 0.9909 2.6407 -1.6544
H -2.9288 0.3534 -0.6019
H 1.4226 -0.1515 -2.7330
C -0.8810 2.0177 1.6293
H 0.4631 -3.1595 1.3308
H -0.4523 2.7226 0.9213
H 2.7232 -1.8500 -1.4419
H -0.1123 1.7537 2.3552
C 0.9440 -2.8827 0.3964
H 2.5477 -1.7167 1.0773
H -2.1558 1.9364 -0.7806
H 2.8632 -0.2474 -0.7539
H -2.5284 -1.0100 1.5507
C -2.5277 1.2118 -0.0583
H -3.3532 1.6812 0.4776
H -0.8914 -0.9954 -0.0886
H -1.4407 -0.3802 2.7926
H 0.4407 -0.8721 2.0574
C 1.6740 -1.5665 0.4341
C -0.3722 -0.0770 0.2149
C 2.1655 -1.0691 -0.9238
F 1.3691 2.2813 -2.8902
H -2.9518 0.4479 2.4512
C 1.0273 -0.5670 -1.8078
H 1.4219 0.3817 1.3191
C 0.8047 -0.4913 1.1032
O 1.0075 1.6379 -0.7825
H 1.3078 -3.5226 -1.5890
H 0.3615 -1.3886 -2.0783
H -0.6306 0.8092 -1.7474
F -0.2243 3.1977 -1.7887
C 0.8528 -3.7276 -0.6299
C -2.1255 -0.0978 1.9945

Structure: C=C[C@H]1CC[C@H](OC(F)(F)F)[C@H](C(C)(C)C)C1

38
C13H21F3O
C 2.6844 -2.3113 -0.0393
C 0.7395 -1.0000 -0.4077
F 3.1769 -3.2264 0.7794
H 1.4625 -0.4020 -0.9676
H -0.3907 -0.2185 -2.8392
H 2.3564 2.1814 1.6561
H -1.5694 1.4319 0.3032
H 0.7232 -0.8830 3.0362
H 1.8119 0.4478 3.4327
C 0.7685 0.7291 1.5701
H -0.3179 1.4873 -0.9207
C 1.4361 -0.1715 2.6171
H 0.4541 -2.4060 -1.9969
H 0.3554 2.1031 3.1796
C -1.0241 -0.8440 -2.2014
H -2.5408 -0.5781 -0.7151
F 3.5328 -1.2694 -0.0489
H -0.7951 -2.4274 -0.7623
H 2.5959 0.9784 0.3998
C 1.8432 1.5860 0.8994
H 2.2734 -0.7321 2.2163
O 1.4661 -1.9838 0.3801
C -1.8633 0.0535 -1.3000
C -0.1792 1.6580 2.3405
C -4.0160 1.0747 -2.0821
H -1.6663 -1.4248 -2.8639
H -4.5575 1.7909 -2.6829
H 1.4166 2.2787 0.1736
C -0.9478 0.8089 -0.3349
H -1.0318 1.1069 2.7428
H -2.1303 1.7026 -2.7317
H -0.7168 -0.7548 1.1144
C -0.0574 -0.0956 0.5353
F 2.7085 -2.8121 -1.2836
C -0.1606 -1.7704 -1.3626
H -0.5568 2.4735 1.7266
C -2.6856 1.0149 -2.0993
H -4.5976 0.4036 -1.4633

Structure: C=C[C@H]1CC[C@H](OC(F)(F)F)[C@@H](C(C)(C)C)C1